Enthalpies of homolysis, computed (gas phase, 298.15 K, from a machine-learned potential, ±2 kJ/mol):

**NCC1=CC1CCl**

| bond | radicals formed | enthalpy of homolysis (kJ/mol) |
| --- | --- | --- |
| C-N | [NH2] (amino radical) + [CH2]C1=CC1CCl | 298 |
| C-H | N[CH]C1=CC1CCl + [H] (hydrogen atom) | 322 |
| C-Cl | [CH2]C1C=C1CN + [Cl] (chlorine atom) | 342 |
| C-C | NCC1=C[CH]1 + [CH2]Cl | 376 |
| C-C | [CH2]N + ClCC1[C]=C1 | 396 |
| C-H | NCC1=CC1[CH]Cl + [H] (hydrogen atom) | 399 |
| C-H | NCC1=C[C]1CCl + [H] (hydrogen atom) | 406 |
| N-H | [NH]CC1=CC1CCl + [H] (hydrogen atom) | 423 |
| C-H | NCC1=[C]C1CCl + [H] (hydrogen atom) | 451 |

**COc1cocc1Cl**

| bond | radicals formed | enthalpy of homolysis (kJ/mol) |
| --- | --- | --- |
| C-O | [CH3] (methyl radical) + [O]c1cocc1Cl | 253 |
| C-H | [CH2]Oc1cocc1Cl + [H] (hydrogen atom) | 413 |
| C-Cl | COc1[c]coc1 + [Cl] (chlorine atom) | 423 |
| C-O | C[O] (methoxy radical) + Clc1[c]coc1 | 442 |
| C-H | COc1[c]occ1Cl + [H] (hydrogen atom) | 505 |
| C-H | COc1co[c]c1Cl + [H] (hydrogen atom) | 507 |

**c1noc2c1CCS2**

| bond | radicals formed | enthalpy of homolysis (kJ/mol) |
| --- | --- | --- |
| C-H | [CH]1CSc2oncc21 + [H] (hydrogen atom) | 366 |
| C-H | [CH]1Cc2cnoc2S1 + [H] (hydrogen atom) | 383 |
| C-H | [c]1noc2c1CCS2 + [H] (hydrogen atom) | 485 |

**OCCCC=Cc1cccs1**

| bond | radicals formed | enthalpy of homolysis (kJ/mol) |
| --- | --- | --- |
| C-C | [CH2]CO + [CH2]C=Cc1cccs1 | 291 |
| C-H | OCC[CH]C=Cc1cccs1 + [H] (hydrogen atom) | 333 |
| C-C | [CH2]O + [CH2]CC=Cc1cccs1 | 365 |
| C-O | [OH] (hydroxyl radical) + [CH2]CCC=Cc1cccs1 | 395 |
| C-H | O[CH]CCC=Cc1cccs1 + [H] (hydrogen atom) | 398 |
| C-H | OC[CH]CC=Cc1cccs1 + [H] (hydrogen atom) | 420 |
| C-H | OCCCC=[C]c1cccs1 + [H] (hydrogen atom) | 426 |
| C-C | [CH2]CCO + [CH]=Cc1cccs1 | 428 |
| O-H | [O]CCCC=Cc1cccs1 + [H] (hydrogen atom) | 439 |
| C-H | OCCC[C]=Cc1cccs1 + [H] (hydrogen atom) | 453 |
| C-H | OCCCC=Cc1c[c]cs1 + [H] (hydrogen atom) | 483 |
| C-H | OCCCC=Cc1[c]ccs1 + [H] (hydrogen atom) | 484 |
| C-H | OCCCC=Cc1cc[c]s1 + [H] (hydrogen atom) | 492 |
| C-C | [CH]=CCCCO + [c]1cccs1 | 514 |

**CC(C)(C)COc1cccc(Cl)c1**

| bond | radicals formed | enthalpy of homolysis (kJ/mol) |
| --- | --- | --- |
| C-O | [CH2]C(C)(C)C + [O]c1cccc(Cl)c1 | 293 |
| C-C | C[C](C)C (tert-butyl radical) + [CH2]Oc1cccc(Cl)c1 | 363 |
| C-C | [CH3] (methyl radical) + C[C](C)COc1cccc(Cl)c1 | 371 |
| C-Cl | CC(C)(C)COc1c[c]ccc1 + [Cl] (chlorine atom) | 405 |
| C-H | CC(C)(C)[CH]Oc1cccc(Cl)c1 + [H] (hydrogen atom) | 407 |
| C-O | CC(C)(C)C[O] + Clc1c[c]ccc1 | 426 |
| C-H | [CH2]C(C)(C)COc1cccc(Cl)c1 + [H] (hydrogen atom) | 429 |
| C-H | CC(C)(C)COc1c[c]cc(Cl)c1 + [H] (hydrogen atom) | 472 |
| C-H | CC(C)(C)COc1[c]ccc(Cl)c1 + [H] (hydrogen atom) | 475 |
| C-H | CC(C)(C)COc1[c]c(Cl)ccc1 + [H] (hydrogen atom) | 479 |
| C-H | CC(C)(C)COc1cc[c]c(Cl)c1 + [H] (hydrogen atom) | 483 |

**NC(F)(F)c1c[nH]nn1**

| bond | radicals formed | enthalpy of homolysis (kJ/mol) |
| --- | --- | --- |
| C-N | [NH2] (amino radical) + F[C](F)c1c[nH]nn1 | 407 |
| N-H | [NH]C(F)(F)c1c[nH]nn1 + [H] (hydrogen atom) | 452 |
| N-H | NC(F)(F)C1=C[N]N=N1 + [H] (hydrogen atom) | 459 |
| C-C | N[C](F)F + [c]1c[nH]nn1 | 470 |
| C-F | N[C](F)c1c[nH]nn1 + [F] (fluorine atom) | 475 |
| C-H | NC(F)(F)c1[c][nH]nn1 + [H] (hydrogen atom) | 514 |

**COCCC(=O)OCP(C)C**

| bond | radicals formed | enthalpy of homolysis (kJ/mol) |
| --- | --- | --- |
| C-P | [CH2]OC(=O)CCOC + C[P]C | 303 |
| C-P | COCCC(=O)OC[P]C + [CH3] (methyl radical) | 318 |
| C-O | COCCC([O])=O + [CH2]P(C)C | 351 |
| C-C | [CH2]OC + [CH2]C(=O)OCP(C)C | 352 |
| C-O | [CH3] (methyl radical) + CP(C)COC(=O)CC[O] | 355 |
| C-O | C[O] (methoxy radical) + [CH2]CC(=O)OCP(C)C | 364 |
| C-O | COCC[C]=O + CP(C)C[O] | 393 |
| C-C | [CH2]COC + CP(C)CO[C]=O | 397 |
| C-H | CO[CH]CC(=O)OCP(C)C + [H] (hydrogen atom) | 402 |
| C-H | COCCC(=O)O[CH]P(C)C + [H] (hydrogen atom) | 403 |
| C-H | COC[CH]C(=O)OCP(C)C + [H] (hydrogen atom) | 405 |
| C-H | [CH2]OCCC(=O)OCP(C)C + [H] (hydrogen atom) | 405 |
| C-H | [CH2]P(C)COC(=O)CCOC + [H] (hydrogen atom) | 418 |

**CC(CCC(=O)O)C(F)(F)F**

| bond | radicals formed | enthalpy of homolysis (kJ/mol) |
| --- | --- | --- |
| C-C | [CH2]C(C)C(F)(F)F + [CH2]C(=O)O | 361 |
| C-C | C[CH]C(F)(F)F + [CH2]CC(=O)O | 376 |
| C-C | [CH3] (methyl radical) + O=C(O)CC[CH]C(F)(F)F | 380 |
| C-C | [CH2]CC(C)C(F)(F)F + O=[C]O | 388 |
| C-H | CC(C[CH]C(=O)O)C(F)(F)F + [H] (hydrogen atom) | 395 |
| C-H | C[C](CCC(=O)O)C(F)(F)F + [H] (hydrogen atom) | 416 |
| C-C | C[CH]CCC(=O)O + F[C](F)F | 417 |
| C-H | CC([CH]CC(=O)O)C(F)(F)F + [H] (hydrogen atom) | 417 |
| C-H | [CH2]C(CCC(=O)O)C(F)(F)F + [H] (hydrogen atom) | 428 |
| C-O | CC(CC[C]=O)C(F)(F)F + [OH] (hydroxyl radical) | 460 |
| O-H | CC(CCC([O])=O)C(F)(F)F + [H] (hydrogen atom) | 462 |
| C-F | CC(CCC(=O)O)[C](F)F + [F] (fluorine atom) | 531 |